Calculated vibrations of O=C(/C=C(\O)S)CBr, C4H5BrO2S (isolated molecules, harmonic)

Vibrational wavenumbers, cm⁻¹: 19, 68, 147, 160, 211, 224, 322, 389, 440, 525, 616, 656, 747, 780, 855, 895, 937, 963, 974, 1120, 1151, 1238, 1265, 1384, 1462, 1471, 1623, 1660, 2718, 3006, 3105, 3191, 3232
Zero-point energy: 225 kJ/mol
Entropy at 298.15 K (vibrations below 60 cm^-1 counted as 60): 403.5 J/(mol K)
Rotational constants (GHz): 2.276, 0.486, 0.414